**Conformers (calculated, gas phase, atoms numbered as in the SMILES, hydrogens last, from a machine-learned potential, ±0.1 kcal/mol)**

O=C(S)CC(=O)B(O)O

conformer	shape	relative energy (kcal/mol)
1	O1-C2-S3-H10 178°; O1-C2-C4-C5 -75°; C2-C4-C5-O6 -119°; C4-C5-B7-O8 -10°; C5-B7-O8-H13 -11°; hydrogen bond O8-H···O1 1.91 Å; hydrogen bond O9-H···O6 2.29 Å	0.00
2	O1-C2-S3-H10 177°; O1-C2-C4-C5 -118°; C2-C4-C5-O6 -86°; C4-C5-B7-O8 -178°; C5-B7-O8-H13 0°	0.17
3	O1-C2-S3-H10 3°; O1-C2-C4-C5 -136°; C2-C4-C5-O6 -121°; C4-C5-B7-O8 -178°; C5-B7-O8-H13 0°	0.20
4	O1-C2-S3-H10 175°; O1-C2-C4-C5 -117°; C2-C4-C5-O6 -89°; C4-C5-B7-O8 13°; C5-B7-O8-H13 -179°	6.62

O=C(CC1CC1)/N=C/Cl

conformer	shape	relative energy (kcal/mol)
1	O1-C2-C3-C4 -126°; C2-C3-C4-C5 146°; O1-C2-N7-C8 54°	0.00
2	O1-C2-C3-C4 -13°; C2-C3-C4-C5 -87°; O1-C2-N7-C8 47°	0.15
3	O1-C2-C3-C4 -114°; C2-C3-C4-C5 -84°; O1-C2-N7-C8 56°	0.28

O=C(CC1CC1)/N=C\Cl

conformer	shape	relative energy (kcal/mol)
1	O1-C2-C3-C4 -10°; C2-C3-C4-C5 -86°; O1-C2-N7-C8 90°	0.00
2	O1-C2-C3-C4 117°; C2-C3-C4-C5 86°; O1-C2-N7-C8 -79°	0.16
3	O1-C2-C3-C4 -3°; C2-C3-C4-C5 -157°; O1-C2-N7-C8 -89°	0.17
4	O1-C2-C3-C4 -99°; C2-C3-C4-C5 145°; O1-C2-N7-C8 -88°	0.79
5	O1-C2-C3-C4 -81°; C2-C3-C4-C5 43°; O1-C2-N7-C8 -89°	1.72